Dissociation curves of dimethylamine, CNC and dimethyl sulfone, CS(C)(=O)=O, N···S, calculated (isolated molecules, molecules kept rigid in the shapes that they have in contact, zero with the same shapes far apart, machine-learned potential, ±0.1 kcal/mol)

{"distance_angstrom": 3.10, "interaction_energy_kcal_per_mol": -3.4}
{"distance_angstrom": 3.30, "interaction_energy_kcal_per_mol": -6.1}
{"distance_angstrom": 3.50, "interaction_energy_kcal_per_mol": -6.7}
{"distance_angstrom": 3.70, "interaction_energy_kcal_per_mol": -6.3}
{"distance_angstrom": 3.90, "interaction_energy_kcal_per_mol": -5.6}
{"distance_angstrom": 4.20, "interaction_energy_kcal_per_mol": -4.4}
{"distance_angstrom": 4.50, "interaction_energy_kcal_per_mol": -3.3}
{"distance_angstrom": 5.00, "interaction_energy_kcal_per_mol": -2.0}
{"distance_angstrom": 5.50, "interaction_energy_kcal_per_mol": -1.3}
{"distance_angstrom": 6.50, "interaction_energy_kcal_per_mol": -0.6}
{"distance_angstrom": 7.50, "interaction_energy_kcal_per_mol": -0.3}
{"distance_angstrom": 9.50, "interaction_energy_kcal_per_mol": -0.1}